## Calculated geometry and vibrations (isolated molecules, Å, at the energy minimum)

### COC[C@H](C)C[C@]1(OC)CNSC1, C9H19NO2S

Frequencies (harmonic, cm-1): 27, 56, 70, 111, 123, 127, 152, 179, 214, 226, 230, 253, 290, 305, 319, 369, 389, 410, 443, 487, 574, 597, 665, 718, 756, 767, 844, 870, 890, 903, 946, 968, 982, 991, 1036, 1069, 1071, 1103, 1122, 1143, 1151, 1167, 1182, 1187, 1196, 1200, 1220, 1242, 1253, 1274, 1275, 1311, 1327, 1348, 1393, 1399, 1409, 1425, 1426, 1468, 1476, 1482, 1487, 1499, 1500, 1501, 1511, 1514, 1515, 1522, 1535, 2980, 2992, 3015, 3025, 3035, 3036, 3046, 3048, 3057, 3076, 3082, 3085, 3108, 3114, 3119, 3135, 3139, 3149, 3481
Zero-point energy: 7.681 eV
Entropy at 298.15 K (vibrations below 60 cm^-1 counted as 60): 508.6 J/(mol K)
Rotational constants (GHz): 0.950, 0.496, 0.375

32
COC[C@H](C)C[C@]1(OC)CNSC1
C 1.220 -0.420 -1.386
H -0.830 1.161 -1.333
O -0.575 -1.781 -0.753
C 0.565 -1.122 -0.184
C -1.359 1.433 2.071
H -1.792 2.328 -0.419
H 1.150 -2.905 0.950
C -1.046 0.700 0.770
H 1.453 -3.340 -1.343
N 2.177 -2.802 -0.879
H -0.537 2.094 2.343
H 1.613 0.557 -1.115
C -0.903 1.686 -0.375
H -1.896 0.064 0.510
H 0.027 -0.785 1.865
H -2.228 -2.869 -0.411
H -1.514 0.728 2.888
H 1.050 0.450 1.174
H -0.782 -3.536 0.359
H 0.548 2.896 -2.178
C -1.314 -2.613 0.118
H 2.392 -1.649 0.833
H -2.260 2.038 1.971
C 0.420 3.408 -1.218
H 0.490 -0.322 -2.185
C 0.187 -0.184 0.964
O 0.247 2.482 -0.172
S 2.604 -1.498 -1.912
H -0.439 4.081 -1.295
H 1.312 3.987 -0.999
C 1.596 -2.161 0.291
H -1.577 -2.108 1.050

### COC[C@H](C)C[C@@]1(OC)CNSC1, C9H19NO2S

Frequencies (harmonic, cm-1): 43, 55, 78, 113, 125, 143, 157, 177, 207, 224, 233, 259, 284, 297, 328, 347, 381, 400, 452, 481, 576, 588, 682, 712, 750, 760, 845, 863, 885, 904, 950, 969, 979, 992, 1027, 1064, 1092, 1105, 1125, 1146, 1152, 1167, 1176, 1184, 1191, 1207, 1224, 1240, 1252, 1274, 1279, 1312, 1330, 1350, 1391, 1398, 1409, 1426, 1428, 1466, 1470, 1480, 1483, 1496, 1499, 1502, 1509, 1513, 1514, 1525, 1541, 2977, 2992, 3014, 3025, 3026, 3035, 3045, 3046, 3072, 3075, 3076, 3080, 3109, 3119, 3129, 3133, 3140, 3150, 3490
Zero-point energy: 7.682 eV
Entropy at 298.15 K (vibrations below 60 cm^-1 counted as 60): 506.9 J/(mol K)
Rotational constants (GHz): 1.031, 0.468, 0.383

32
COC[C@H](C)C[C@@]1(OC)CNSC1
H 0.325 0.555 1.867
H 2.872 0.903 1.881
H -0.180 1.303 -1.123
C 3.168 1.217 0.874
C 1.309 -0.433 -2.561
C -0.476 0.263 -0.972
H 2.723 -0.991 -0.386
C 1.829 -0.414 -0.115
H -1.827 -2.023 -0.923
H 2.139 -1.114 -2.752
H -3.347 0.036 -0.130
H 4.089 0.691 0.603
H 0.437 -1.679 -1.050
C 0.748 -0.636 -1.157
N -1.571 1.032 2.598
O 2.146 0.961 -0.059
C -1.221 0.184 0.365
H -3.088 -1.975 0.329
H -0.407 2.015 1.170
C -2.016 -2.088 0.151
H -1.176 0.029 -1.780
H -2.608 1.598 -0.499
H 0.544 -0.612 -3.317
H 1.497 -0.767 0.868
O -1.259 -1.148 0.883
H 3.352 2.287 0.874
C -0.601 0.998 1.510
H -1.655 0.085 2.954
H -1.709 -3.071 0.501
C -2.631 0.777 0.215
S -3.078 1.431 1.861
H 1.672 0.587 -2.680

### COC[C@H](C)C[Si@](C)(CCN)c1cnsn1, C10H21N3OSSi

Frequencies (harmonic, cm-1): 17, 31, 53, 58, 69, 76, 84, 113, 127, 132, 160, 172, 176, 197, 214, 230, 236, 246, 265, 277, 314, 338, 362, 396, 449, 470, 504, 533, 638, 673, 690, 705, 713, 741, 790, 812, 816, 832, 836, 872, 883, 900, 932, 938, 961, 971, 993, 1008, 1051, 1066, 1111, 1120, 1152, 1168, 1182, 1186, 1215, 1225, 1231, 1244, 1280, 1282, 1284, 1299, 1324, 1333, 1342, 1388, 1411, 1424, 1431, 1452, 1456, 1463, 1468, 1475, 1480, 1498, 1504, 1504, 1511, 1524, 1539, 1656, 2960, 2987, 2995, 2998, 3014, 3015, 3024, 3028, 3030, 3051, 3072, 3073, 3090, 3100, 3106, 3123, 3129, 3135, 3214, 3492, 3580
Zero-point energy: 8.462 eV
Entropy at 298.15 K (vibrations below 60 cm^-1 counted as 60): 617.2 J/(mol K)
Rotational constants (GHz): 0.583, 0.273, 0.220

37
COC[C@H](C)C[Si@](C)(CCN)c1cnsn1
H 0.169 -0.804 -1.245
H -0.634 -0.541 2.367
H -1.324 -1.817 0.362
H 3.385 -1.197 1.547
N 2.517 3.371 2.486
Si 1.234 -0.200 0.820
H -2.662 1.391 -1.823
H -3.512 -2.041 -2.310
C 2.926 -0.949 0.589
C -0.677 -2.290 1.102
C -3.200 -1.032 -2.566
H 0.816 -3.689 1.025
N 0.473 1.972 2.435
C -0.425 2.548 -0.953
H 1.179 0.604 -1.514
H 0.651 -1.680 2.693
O -2.271 -0.618 -1.594
C 1.486 1.424 1.756
H -4.077 -0.378 -2.579
C -1.812 0.696 -1.837
H 0.314 2.857 -0.216
H 2.844 -1.863 0.002
C 0.073 -1.220 1.884
H 0.003 2.711 -1.944
H -2.753 -1.036 -3.564
H -1.302 0.968 0.192
H -1.322 -2.865 1.776
H 3.599 2.016 1.339
C 2.651 2.245 1.803
H -1.348 0.751 -2.832
H -0.208 -3.780 -0.229
C 0.439 0.173 -0.833
C -0.800 1.082 -0.775
H -1.295 3.196 -0.846
N 0.280 -3.130 0.373
S 0.992 3.389 3.045
H 3.593 -0.264 0.063